Bond lengths and angles, computed (gas phase, atoms numbered as in the SMILES, hydrogens last)

**COC(=O)/C=C/[C@H]1C[C@H]1SC**

bond: length (Å)
C1-O2: 1.430
O2-C3: 1.347
C3=O4: 1.207
C3-C5: 1.474
C5=C6: 1.337
C6-C7: 1.464
C7-C8: 1.512
C8-C9: 1.494
C9-S10: 1.770
S10-C11: 1.801
C9-C7: 1.524

angle: value (degrees)
C1-O2-C3: 114.3
O2-C3-O4: 123.2
O2-C3-C5: 110.8
O4-C3-C5: 126.0
C3-C5-C6: 120.2
C5-C6-C7: 123.9
C6-C7-C8: 119.5
C6-C7-C9: 120.9
C8-C7-C9: 59.0
C7-C8-C9: 60.9
C8-C9-S10: 117.8
C8-C9-C7: 60.1
S10-C9-C7: 121.5
C9-S10-C11: 99.3

**COC(=O)/C=C\[C@H]1C[C@H]1SC**

bond: length (Å)
C1-O2: 1.430
O2-C3: 1.348
C3=O4: 1.209
C3-C5: 1.473
C5=C6: 1.342
C6-C7: 1.464
C7-C8: 1.515
C8-C9: 1.492
C9-S10: 1.770
S10-C11: 1.802
C9-C7: 1.525

angle: value (degrees)
C1-O2-C3: 114.3
O2-C3-O4: 122.6
O2-C3-C5: 110.0
O4-C3-C5: 127.4
C3-C5-C6: 125.1
C5-C6-C7: 127.6
C6-C7-C8: 117.9
C6-C7-C9: 119.8
C8-C7-C9: 58.8
C7-C8-C9: 61.0
C8-C9-S10: 118.0
C8-C9-C7: 60.2
S10-C9-C7: 122.1
C9-S10-C11: 99.2

**COC(=O)/C=C\[C@H]1C[C@@H]1SC**

bond: length (Å)
C1-O2: 1.430
O2-C3: 1.346
C3=O4: 1.210
C3-C5: 1.473
C5=C6: 1.342
C6-C7: 1.465
C7-C8: 1.508
C8-C9: 1.494
C9-S10: 1.769
S10-C11: 1.803
C9-C7: 1.522

angle: value (degrees)
C1-O2-C3: 114.4
O2-C3-O4: 122.8
O2-C3-C5: 110.2
O4-C3-C5: 127.0
C3-C5-C6: 124.4
C5-C6-C7: 127.5
C6-C7-C8: 119.0
C6-C7-C9: 117.2
C8-C7-C9: 59.1
C7-C8-C9: 60.9
C8-C9-S10: 118.6
C8-C9-C7: 60.0
S10-C9-C7: 117.9
C9-S10-C11: 99.0